Enthalpies of isomers, calculated (gas phase, 298.15 K, machine-learned potential, ±0.01 eV)

C7H13NO2

| isomer | enthalpy above the lowest of these (eV) |
| --- | --- |
| C[C@@H]1CCC[C@H]([N+](=O)[O-])C1 | 0.000 |
| C[C@@H]1CCC[C@@H]([N+](=O)[O-])C1 | 0.079 |

C13H11FO

| isomer | enthalpy above the lowest of these (eV) |
| --- | --- |
| CC#CCC(=O)/C=C/c1ccc(F)cc1 | 0.000 |
| CC#CCC(=O)/C=C\c1ccc(F)cc1 | 0.219 |

C14H15N5O4S

| isomer | enthalpy above the lowest of these (eV) |
| --- | --- |
| CC(C)c1cc(/C=C(/CCC(=O)O)c2nnsn2)c(C(=O)O)nn1 | 0.000 |
| CC(C)c1cc(/C=C(\CCC(=O)O)c2nnsn2)c(C(=O)O)nn1 | 0.012 |

C9H16OS

| isomer | enthalpy above the lowest of these (eV) |
| --- | --- |
| C=C(/C=C\[S@@](C)=O)C(C)(C)C | 0.133 |
| C=C(/C=C/[S@@](C)=O)C(C)(C)C | 0.000 |

C15H22F3NO3S2

| isomer | enthalpy above the lowest of these (eV) |
| --- | --- |
| C#C[C@@]1(O[C@@H]2CC[C@H](S(C)(=O)=O)[C@H]2CN)C[C@@H](CCC(F)(F)F)S1 | 0.033 |
| C#C[C@@]1(O[C@@H]2CC[C@@H](S(C)(=O)=O)[C@@H]2CN)C[C@@H](CCC(F)(F)F)S1 | 0.000 |
| C#C[C@@]1(O[C@@H]2CC[C@@H](S(C)(=O)=O)[C@H]2CN)C[C@H](CCC(F)(F)F)S1 | 0.079 |
| C#C[C@@]1(O[C@@H]2CC[C@H](S(C)(=O)=O)[C@@H]2CN)C[C@H](CCC(F)(F)F)S1 | 0.148 |

C7H10N2O2

| isomer | enthalpy above the lowest of these (eV) |
| --- | --- |
| CC/C=N\OC(=O)CCC#N | 0.024 |
| CC/C=N/OC(=O)CCC#N | 0.000 |